**Calculated bonds broken and formed (gas phase, 298.15 K, bond dissociation enthalpies in kJ/mol, machine-learned potential, ±2 kJ/mol)**

C=CCC1C=CCC=C1 + ClCl (chlorine) -> Cl (hydrogen chloride) + C=CC(Cl)C1C=CCC=C1
Broken: H-C in C=CCC1C=CCC=C1 359, Cl-Cl in ClCl (chlorine) 242
Formed: H-Cl in Cl (hydrogen chloride) 431, C-Cl in C=CC(Cl)C1C=CCC=C1 297
ΔH = 601 - 728 = -127 kJ/mol

CC#CC1C=CC(Br)C=C1 + ClCl (chlorine) -> CC#CC1C=CC(Cl)(Br)C=C1 + Cl (hydrogen chloride)
Broken: C-H in CC#CC1C=CC(Br)C=C1 327, Cl-Cl in ClCl (chlorine) 242
Formed: C-Cl in CC#CC1C=CC(Cl)(Br)C=C1 249, H-Cl in Cl (hydrogen chloride) 431
ΔH = 569 - 680 = -111 kJ/mol

CC#CC1C=CC(NC(C)=O)C=C1 + CCl (chloromethane) -> CC#CC + CC(=O)NC1C=CC(Cl)C=C1
Broken: C-C in CC#CC1C=CC(NC(C)=O)C=C1 411, C-Cl in CCl (chloromethane) 350
Formed: C-C in CC#CC 524, C-Cl in CC(=O)NC1C=CC(Cl)C=C1 254
ΔH = 761 - 778 = -17 kJ/mol